Computed conformers (gas phase, atoms numbered as in the SMILES, hydrogens last, ±0.4 kJ/mol)

CC(C)(C)CCCCCC=O

conformer	shape	energy above the lowest (kJ/mol)
1	C1-C2-C5-C6 61°; C2-C5-C6-C7 -180°; C5-C6-C7-C8 -180°; C6-C7-C8-C9 180°; C7-C8-C9-C10 180°	0.0
2	C1-C2-C5-C6 -180°; C2-C5-C6-C7 -180°; C5-C6-C7-C8 -176°; C6-C7-C8-C9 -65°; C7-C8-C9-C10 -176°	2.3
3	C1-C2-C5-C6 60°; C2-C5-C6-C7 175°; C5-C6-C7-C8 65°; C6-C7-C8-C9 175°; C7-C8-C9-C10 -180°	2.4
4	C1-C2-C5-C6 -61°; C2-C5-C6-C7 179°; C5-C6-C7-C8 -179°; C6-C7-C8-C9 180°; C7-C8-C9-C10 67°	2.5
5	C1-C2-C5-C6 60°; C2-C5-C6-C7 179°; C5-C6-C7-C8 175°; C6-C7-C8-C9 65°; C7-C8-C9-C10 70°	2.9

NCc1coc(C(=O)O)n1

conformer	shape	energy above the lowest (kJ/mol)
1	H11-N1-C2-C3 58°; N1-C2-C3-C4 118°; O5-C6-C7-O8 0°; C6-C7-O9-H16 0°; hydrogen bond O9-H···N10 2.16 Å	0.0
2	H11-N1-C2-C3 176°; N1-C2-C3-C4 114°; O5-C6-C7-O8 0°; C6-C7-O9-H16 0°; hydrogen bond O9-H···N10 2.16 Å	3.0
3	H11-N1-C2-C3 168°; N1-C2-C3-C4 -13°; O5-C6-C7-O8 1°; C6-C7-O9-H16 -180°	4.3
4	H11-N1-C2-C3 -69°; N1-C2-C3-C4 112°; O5-C6-C7-O8 1°; C6-C7-O9-H16 0°; hydrogen bond O9-H···N10 2.15 Å	6.2
5	H11-N1-C2-C3 173°; N1-C2-C3-C4 118°; O5-C6-C7-O8 0°; C6-C7-O9-H16 180°	6.8

O=C(O)C[C@@H]1C=CCC[C@@H]1OC(F)(F)F

conformer	shape	energy above the lowest (kJ/mol)
1	O1-C2-O3-H16 0°; O1-C2-C4-C5 9°; C2-C4-C5-C6 -168°; C9-C10-O11-C12 108°; C10-O11-C12-F13 64°	0.0
2	O1-C2-O3-H16 -1°; O1-C2-C4-C5 -12°; C2-C4-C5-C6 -70°; C9-C10-O11-C12 103°; C10-O11-C12-F13 63°	4.0
3	O1-C2-O3-H16 -1°; O1-C2-C4-C5 -12°; C2-C4-C5-C6 -68°; C9-C10-O11-C12 130°; C10-O11-C12-F13 57°	4.7
4	O1-C2-O3-H16 0°; O1-C2-C4-C5 111°; C2-C4-C5-C6 -65°; C9-C10-O11-C12 105°; C10-O11-C12-F13 -57°	8.5
5	O1-C2-O3-H16 2°; O1-C2-C4-C5 -142°; C2-C4-C5-C6 -166°; C9-C10-O11-C12 120°; C10-O11-C12-F13 58°	9.6